Reaction enthalpies from bond strengths (computed, gas phase, 298.15 K, bond dissociation enthalpies in kJ/mol, from a machine-learned potential, ±1.9 kJ/mol)

CC(=O)SCC1CCC1 + Br (hydrogen bromide) → CBr (bromomethane) + O=CSCC1CCC1: ΔH 51.5 kJ/mol
  broken: C-C in CC(=O)SCC1CCC1 348.2, Br-H in Br (hydrogen bromide) 364.7
  formed: C-Br in CBr (bromomethane) 293.5, C-H in O=CSCC1CCC1 367.9

CC(=O)SCCF + O (water) → CC(=O)SCCO + F (hydrogen fluoride): ΔH -2.4 kJ/mol
  broken: C-F in CC(=O)SCCF 467.1, O-H in O (water) 496.4
  formed: C-O in CC(=O)SCCO 395.6, F-H in F (hydrogen fluoride) 570.3

CC(=O)SCCl + O (water) → O=C(CO)SCCl + [H][H] (hydrogen): ΔH 96.2 kJ/mol
  broken: C-H in CC(=O)SCCl 406.9, O-H in O (water) 496.4
  formed: C-O in O=C(CO)SCCl 371.7, H-H in [H][H] (hydrogen) 435.4

CC(=O)SCF + Cl (hydrogen chloride) → O=C(CCl)SCF + [H][H] (hydrogen): ΔH 92.5 kJ/mol
  broken: C-H in CC(=O)SCF 406.9, Cl-H in Cl (hydrogen chloride) 431.1
  formed: C-Cl in O=C(CCl)SCF 310.1, H-H in [H][H] (hydrogen) 435.4

CC(=O)SCP(C)C + Br (hydrogen bromide) → CC(=O)SCBr + CPC: ΔH 56.9 kJ/mol
  broken: C-P in CC(=O)SCP(C)C 287.2, Br-H in Br (hydrogen bromide) 364.7
  formed: C-Br in CC(=O)SCBr 259.7, P-H in CPC 335.3

CC(=O)SC[SiH3] + C (methane) → CCC(=O)SC[SiH3] + [H][H] (hydrogen): ΔH 53.2 kJ/mol
  broken: C-H in CC(=O)SC[SiH3] 405.9, C-H in C (methane) 438.0
  formed: C-C in CCC(=O)SC[SiH3] 355.3, H-H in [H][H] (hydrogen) 435.4